# Conformers of C/C=C/C=C/C=C/c1ccccc1, calculated (gas phase, atoms numbered as in the SMILES, hydrogens last, from a machine-learned potential, ±0.4 kJ/mol)

| conformer | shape | energy above the lowest (kJ/mol) |
| --- | --- | --- |
| 1 | C2-C3-C4-C5 -180°; C4-C5-C6-C7 -179°; C6-C7-C8-C9 -178° | 0.00 |
| 2 | C2-C3-C4-C5 -29°; C4-C5-C6-C7 180°; C6-C7-C8-C9 -180° | 13.30 |
| 3 | C2-C3-C4-C5 180°; C4-C5-C6-C7 -27°; C6-C7-C8-C9 -12° | 13.86 |
| 4 | C2-C3-C4-C5 -30°; C4-C5-C6-C7 -29°; C6-C7-C8-C9 -15° | 26.66 |
| 5 | C2-C3-C4-C5 30°; C4-C5-C6-C7 -28°; C6-C7-C8-C9 -14° | 28.76 |